**Geometry, computed (gas phase, Å, at the energy minimum)**

O=C1OC[C@H](Cl)[C@@H]1c1ccc(Cl)cc1, C10H8Cl2O2:

22
C10H8Cl2O2
C -1.317 1.251 2.095
C -0.987 0.995 0.770
H 1.958 -0.603 1.247
C 1.035 -0.086 1.481
Cl -1.534 -1.824 -0.997
C 0.140 -1.424 -1.462
H -2.226 1.777 2.346
C 0.236 -1.228 -2.966
C 0.547 -0.038 -0.960
Cl -0.878 1.133 4.756
H 0.770 -2.226 -1.092
H 1.263 -1.379 -3.304
H 1.370 -0.161 3.608
C 0.007 0.866 -2.063
O -0.135 0.135 -3.199
H -1.647 1.335 -0.014
C -0.465 0.824 3.105
C 0.188 0.320 0.451
C 0.715 0.156 2.811
H 1.638 0.010 -1.069
O -0.240 2.031 -2.015
H -0.439 -1.864 -3.528

Rotational constants (GHz): 1.234, 0.284, 0.265

CN(C)C(=O)CCC(=O)[S@](C)=O, C7H13NO3S:

25
C7H13NO3S
O 1.419 -1.937 -0.331
O -1.574 -3.530 1.379
H 0.663 -1.566 2.473
C -0.125 0.803 0.097
C -0.415 2.582 -1.517
H -0.904 -1.230 1.769
H -0.727 3.611 -1.347
C -1.301 -3.036 -1.226
H 1.698 0.262 1.090
O -0.990 0.134 -0.455
H 1.092 3.867 0.144
N 0.195 2.056 -0.312
C 1.321 2.804 0.206
H -2.002 -3.812 -1.522
C 0.628 0.249 1.297
H 0.454 0.883 2.167
C 0.166 -1.166 1.585
H -1.803 -2.089 -1.044
S -0.547 -3.595 0.312
H -0.512 -2.926 -1.966
C 0.510 -2.077 0.441
H 2.231 2.615 -0.370
H 0.291 2.563 -2.350
H 1.508 2.562 1.246
H -1.276 1.972 -1.767

Rotational constants (GHz): 1.740, 0.424, 0.395

N#C[C@H](O)[C@H]1SCC[C@@]2(C[C@]34NCC[C@H]3[C@H]4NO)CCS[C@H]12, C15H23N3O2S2:

45
C15H23N3O2S2
C 0.433 0.743 -1.880
H 2.609 -4.459 1.887
H -0.620 -4.168 -1.522
N 0.143 -2.276 -0.981
C -0.475 -0.203 0.320
C 1.684 1.128 0.283
H -0.943 -2.301 2.137
H -1.470 -0.279 -0.122
O 2.668 -3.542 2.164
H 0.957 1.609 -2.293
H -0.797 0.562 -3.643
H -0.048 -4.756 1.159
H 2.251 1.837 -0.323
C -2.452 3.769 -0.329
C -0.364 2.293 -0.120
H -2.436 1.691 0.068
S -2.009 2.026 -2.306
H 0.994 -2.076 -1.488
C 1.109 -2.016 1.370
C 0.312 0.929 -0.366
C -0.279 -2.595 1.336
C -1.826 2.374 -0.522
H -1.592 -4.106 0.623
H 1.375 0.928 2.438
H -1.975 4.184 1.514
H -3.397 3.790 -0.874
H 2.306 2.357 1.979
C 0.039 -3.736 -0.770
C -1.586 4.825 -0.896
H 2.252 0.198 0.325
H -1.412 -0.318 -2.250
H 1.016 -4.208 -0.848
C -0.919 0.599 -2.561
N 2.226 -2.827 0.991
C 0.118 -1.590 0.295
H 1.033 -0.137 -2.112
S -0.070 2.666 1.645
C 1.485 1.707 1.687
H 3.013 -2.218 0.793
C -0.519 -3.917 0.647
H 1.284 -1.306 2.173
H -0.629 0.080 1.364
N -0.882 5.653 -1.290
H 0.179 3.037 -0.709
O -2.784 4.051 1.008

Rotational constants (GHz): 0.483, 0.151, 0.133

C#CC/C(=N/COC(C)=O)OC, C8H11NO3:

23
C8H11NO3
H 1.901 2.090 0.454
H 1.868 1.231 -1.082
H 5.226 -0.499 0.812
O 0.566 0.033 1.736
H 0.894 0.491 3.665
C 1.960 1.103 -0.007
C -3.456 -0.833 -2.749
C -2.707 -0.417 -1.519
H -2.751 -0.953 -3.569
H -0.713 -2.025 0.395
C 1.202 0.873 2.698
H -3.939 -1.793 -2.584
H 2.286 0.822 2.615
C 4.299 -0.035 0.585
O -1.885 -1.404 -1.107
C 0.789 0.250 0.417
H 0.862 1.903 2.595
C -1.055 -1.070 0.002
H -4.190 -0.075 -3.000
H -1.644 -0.544 0.752
O -2.811 0.644 -0.961
C 3.247 0.487 0.316
N 0.052 -0.279 -0.463

Rotational constants (GHz): 2.084, 0.409, 0.381

C#CC/C(=N\COC(C)=O)OC, C8H11NO3:

23
C8H11NO3
C 0.603 0.998 0.628
H 1.548 -2.736 -2.724
H 2.425 -1.444 -1.849
C 1.066 -1.777 3.302
C 0.415 -1.755 2.288
H 1.633 -1.808 4.198
C 1.451 -1.825 -2.144
H -1.228 -1.057 1.171
O -1.971 0.961 0.063
H -1.370 3.183 -2.002
C -0.363 -1.711 1.052
C -1.342 1.928 -0.290
H -0.026 0.691 1.462
H -1.734 4.009 -0.495
H -2.956 2.937 -1.227
H -0.720 -2.708 0.804
O 0.693 -2.192 -0.990
H 1.536 1.409 1.000
N 0.887 -0.030 -0.330
C 0.453 -1.203 -0.117
C -1.897 3.090 -1.055
H 0.930 -1.057 -2.710
O -0.032 2.099 -0.037

Rotational constants (GHz): 1.220, 0.622, 0.491

C/C=C/[C@H]1C[C@H]1OC(C)=O, C8H12O2:

22
C8H12O2
O -1.390 -0.392 1.109
H -0.213 -0.280 -1.282
C -1.836 1.673 -0.116
H -2.345 1.030 -0.818
C -1.194 1.004 1.041
C 1.588 0.772 -1.444
H -0.625 -2.880 0.810
H 1.638 -1.009 -2.632
H -0.032 -3.031 2.482
H 3.190 -0.570 -1.912
C 2.283 -0.172 -2.370
H -1.758 -2.742 2.146
H 0.240 2.424 0.185
H 2.141 1.652 -1.132
H -1.157 1.485 2.006
H -2.277 2.646 0.032
C 0.349 0.598 -0.980
H 2.584 0.329 -3.290
C -0.493 -1.049 1.881
C -0.323 1.535 -0.062
O 0.367 -0.497 2.513
C -0.739 -2.527 1.833

Rotational constants (GHz): 1.660, 0.899, 0.684